## Tautomers, computed (gas phase, 298.15 K, from a machine-learned potential, ±0.03 eV)

tautomer A	tautomer B	ΔH (A to B) (eV)	ΔG (A to B) (eV)	B at equilibrium (%)
NC(=Cc1ccc(C(F)(F)F)cc1)c1ccco1	N=C(Cc1ccc(C(F)(F)F)cc1)c1ccco1	0.006	0.008	43
NC(=Cc1ccc(F)cc1)C1CCC1	N=C(Cc1ccc(F)cc1)C1CCC1	-0.019	-0.021	69
NC(Cc1ccc(F)cc1)=C1CCC1	N=C(Cc1ccc(F)cc1)C1CCC1	-0.151	-0.128	>99